# Reaction enthalpies from bond strengths, calculated (gas phase, 298.15 K, bond dissociation enthalpies in kJ/mol, ±2 kJ/mol)

C=CC=C(C(N)=O)C(=O)Cl + water (O) → NC(=O)O + C=CC=CC(=O)Cl; broken C-C in C=CC=C(C(N)=O)C(=O)Cl 412.1, O-H in water (O) 496.4; formed C-O in NC(=O)O 457.1, C-H in C=CC=CC(=O)Cl 471.8; ΔH 908.5 - 928.9 = -20.4 kJ/mol